Conformers, calculated (gas phase, atoms numbered as in the SMILES, hydrogens last, from a machine-learned potential, ±0.4 kJ/mol)

**COCC(C)(C)[C@@H]1CCN[C@@H]2[C@@H]1CCCC[C@H]2Cl**

conformer,shape,energy above the lowest (kJ/mol)
1,C1-O2-C3-C4 179°; O2-C3-C4-C5 -62°; C3-C4-C7-C8 174°,0.0
2,C1-O2-C3-C4 -177°; O2-C3-C4-C5 -175°; C3-C4-C7-C8 62°,2.1
3,C1-O2-C3-C4 -179°; O2-C3-C4-C5 56°; C3-C4-C7-C8 -176°,4.1
4,C1-O2-C3-C4 178°; O2-C3-C4-C5 -56°; C3-C4-C7-C8 -73°,4.5
5,C1-O2-C3-C4 -179°; O2-C3-C4-C5 60°; C3-C4-C7-C8 55°,5.7

**COCC(C)(C)[C@@H]1CCN[C@@H]2[C@H]1CCCC[C@@H]2Cl**

conformer,shape,energy above the lowest (kJ/mol)
1,C1-O2-C3-C4 -178°; O2-C3-C4-C5 -53°; C3-C4-C7-C8 68°,0.0
2,C1-O2-C3-C4 -179°; O2-C3-C4-C5 -179°; C3-C4-C7-C8 -172°,0.4
3,C1-O2-C3-C4 -178°; O2-C3-C4-C5 67°; C3-C4-C7-C8 -49°,0.8
4,C1-O2-C3-C4 179°; O2-C3-C4-C5 168°; C3-C4-C7-C8 61°; C4 on C7 axial; C17 on C11 equatorial; C13 on C12 axial,5.6
5,C1-O2-C3-C4 179°; O2-C3-C4-C5 -48°; C3-C4-C7-C8 -54°,6.1

**COCC(C)(C)[C@@H]1CCN[C@@H]2[C@H]1CCCC[C@H]2Cl**

conformer,shape,energy above the lowest (kJ/mol)
1,C1-O2-C3-C4 -178°; O2-C3-C4-C5 -63°; C3-C4-C7-C8 -171°,0.0
2,C1-O2-C3-C4 176°; O2-C3-C4-C5 171°; C3-C4-C7-C8 -165°; C4 on C7 equatorial; C17 on C11 axial; C13 on C12 equatorial,2.4
3,C1-O2-C3-C4 -179°; O2-C3-C4-C5 66°; C3-C4-C7-C8 -42°; C4 on C7 equatorial; C17 on C11 axial; C13 on C12 equatorial,3.6
4,C1-O2-C3-C4 179°; O2-C3-C4-C5 61°; C3-C4-C7-C8 -167°,4.6
5,C1-O2-C3-C4 -180°; O2-C3-C4-C5 -63°; C3-C4-C7-C8 60°,6.9

**COCC(C)(C)[C@@H]1CCN[C@H]2[C@@H]1CCCC[C@H]2Cl**

conformer,shape,energy above the lowest (kJ/mol)
1,C1-O2-C3-C4 178°; O2-C3-C4-C5 52°; C3-C4-C7-C8 170°; C4 on C7 equatorial; C17 on C11 equatorial; C13 on C12 axial,0.0
2,C1-O2-C3-C4 179°; O2-C3-C4-C5 -65°; C3-C4-C7-C8 -81°; C4 on C7 equatorial; C17 on C11 equatorial; C13 on C12 axial,0.2
3,C1-O2-C3-C4 -180°; O2-C3-C4-C5 -180°; C3-C4-C7-C8 -86°; C4 on C7 equatorial; C17 on C11 equatorial; C13 on C12 axial,1.3
4,C1-O2-C3-C4 179°; O2-C3-C4-C5 -63°; C3-C4-C7-C8 40°; C4 on C7 equatorial; C17 on C11 equatorial; C13 on C12 axial,2.0

**c1ccc(CC2CC2)cc1**

conformer,shape,energy above the lowest (kJ/mol)
1,C3-C4-C5-C6 94°; C4-C5-C6-C7 -156°,0.0
2,C3-C4-C5-C6 81°; C4-C5-C6-C7 82°,0.1
3,C3-C4-C5-C6 88°; C4-C5-C6-C7 -159°,0.1

**OCC[C@@H]1CCCCC[C@@]2(F)CCC[C@H](S)[C@@H]12**

conformer,shape,energy above the lowest (kJ/mol)
1,H18-O1-C2-C3 65°; O1-C2-C3-C4 53°; C2-C3-C4-C5 -159°; C14-C15-S16-H41 -62°,0.0
2,H18-O1-C2-C3 -175°; O1-C2-C3-C4 -54°; C2-C3-C4-C5 -52°; C14-C15-S16-H41 -67°,0.7
3,H18-O1-C2-C3 177°; O1-C2-C3-C4 169°; C2-C3-C4-C5 58°; C14-C15-S16-H41 -75°; C9 on C10 equatorial; F11 on C10 axial; S16 on C15 axial; C4 on C17 axial,1.9
4,H18-O1-C2-C3 67°; O1-C2-C3-C4 53°; C2-C3-C4-C5 -158°; C14-C15-S16-H41 -175°,3.7
5,H18-O1-C2-C3 -64°; O1-C2-C3-C4 -168°; C2-C3-C4-C5 -60°; C14-C15-S16-H41 62°,3.8